Conformers of CCC(=O)CCC(=O)c1ccc(C#N)cc1 (calculated, gas phase, atoms numbered as in the SMILES, hydrogens last, ±0.004 eV)

| conformer | shape | energy above the lowest (eV) |
| --- | --- | --- |
| 1 | C1-C2-C3-O4 -7°; C2-C3-C5-C6 152°; C3-C5-C6-C7 -67°; C5-C6-C7-O8 -2°; C6-C7-C9-C10 179° | 0.000 |
| 2 | C1-C2-C3-O4 -5°; C2-C3-C5-C6 156°; C3-C5-C6-C7 -66°; C5-C6-C7-O8 -5°; C6-C7-C9-C10 -178° | 0.001 |
| 3 | C1-C2-C3-O4 6°; C2-C3-C5-C6 -173°; C3-C5-C6-C7 66°; C5-C6-C7-O8 41°; C6-C7-C9-C10 -150° | 0.035 |
| 4 | C1-C2-C3-O4 -1°; C2-C3-C5-C6 180°; C3-C5-C6-C7 -179°; C5-C6-C7-O8 0°; C6-C7-C9-C10 0° | 0.047 |